# Bonds broken and formed (calculated, isolated molecules, 298.15 K, bond dissociation enthalpies in kJ/mol, from a machine-learned potential, ±3 kJ/mol)

CS(=O)(=O)c1ccncc1S(C)(=O)=O + OO → CS(=O)(=O)c1cnccc1O + CS(=O)(=O)O: ΔH -333 kJ/mol
  broken: C-S in CS(=O)(=O)c1ccncc1S(C)(=O)=O 333, O-O in OO 210
  formed: C-O in CS(=O)(=O)c1cnccc1O 498, S-O in CS(=O)(=O)O 378